**Conformers (computed, isolated molecules, atoms numbered as in the SMILES, hydrogens last, machine-learned potential, ±0.4 kJ/mol)**

NC[C@]12CO[C@@H](C(F)F)C[C@@H]1CCN2

conformer,shape,ΔE (kJ/mol)
1,H15-N1-C2-C3 -41°; N1-C2-C3-C4 -69°; O5-C6-C7-F8 -168°; C2 on C3 axial; N14 on C3 equatorial; C7 on C6 axial; C12 on C11 equatorial,0.00
2,H15-N1-C2-C3 -41°; N1-C2-C3-C4 -69°; O5-C6-C7-F8 -58°; C2 on C3 axial; N14 on C3 equatorial; C7 on C6 axial; C12 on C11 equatorial,4.24
3,H15-N1-C2-C3 -57°; N1-C2-C3-C4 -63°; O5-C6-C7-F8 68°,6.95
4,H15-N1-C2-C3 66°; N1-C2-C3-C4 -170°; O5-C6-C7-F8 -168°; C2 on C3 axial; N14 on C3 equatorial; C7 on C6 axial; C12 on C11 equatorial,9.08
5,H15-N1-C2-C3 -179°; N1-C2-C3-C4 64°; O5-C6-C7-F8 -167°; C2 on C3 axial; N14 on C3 equatorial; C7 on C6 axial; C12 on C11 equatorial; hydrogen bond N1-H···O5 2.26 Å,10.11

C#CCC[C@H](Br)C(=O)O

conformer,shape,ΔE (kJ/mol)
1,C2-C3-C4-C5 60°; C3-C4-C5-Br6 -175°; C4-C5-C7-O8 20°; C5-C7-O9-H16 -178°,0.00
2,C2-C3-C4-C5 -59°; C3-C4-C5-Br6 -65°; C4-C5-C7-O8 18°; C5-C7-O9-H16 -178°,0.08
3,C2-C3-C4-C5 -59°; C3-C4-C5-Br6 -66°; C4-C5-C7-O8 -133°; C5-C7-O9-H16 179°,3.10
4,C2-C3-C4-C5 61°; C3-C4-C5-Br6 -178°; C4-C5-C7-O8 -137°; C5-C7-O9-H16 178°,4.94
5,C2-C3-C4-C5 -176°; C3-C4-C5-Br6 -64°; C4-C5-C7-O8 23°; C5-C7-O9-H16 -178°,5.23

CC(=O)Nc1cc(O)cc(F)n1

conformer,shape,ΔE (kJ/mol)
1,C1-C2-N4-C5 178°; C2-N4-C5-C6 0°; C6-C7-O8-H18 0°,0.00
2,C1-C2-N4-C5 -178°; C2-N4-C5-C6 -1°; C6-C7-O8-H18 -179°,4.42
3,C1-C2-N4-C5 0°; C2-N4-C5-C6 180°; C6-C7-O8-H18 180°,18.78
4,C1-C2-N4-C5 0°; C2-N4-C5-C6 180°; C6-C7-O8-H18 -1°,19.63
5,C1-C2-N4-C5 0°; C2-N4-C5-C6 1°; C6-C7-O8-H18 180°,23.25

CCO[C@H]1C[C@H]2[C@@H](N1)[N@]2[C@](C)(F)CS

conformer,shape,ΔE (kJ/mol)
1,C1-C2-O3-C4 -175°; C2-O3-C4-C5 177°; C7-N9-C10-C11 83°; N9-C10-C13-S14 179°; C10-C13-S14-H31 -60°,0.00
2,C1-C2-O3-C4 -78°; C2-O3-C4-C5 179°; C7-N9-C10-C11 81°; N9-C10-C13-S14 -63°; C10-C13-S14-H31 54°,6.34
3,C1-C2-O3-C4 -77°; C2-O3-C4-C5 180°; C7-N9-C10-C11 81°; N9-C10-C13-S14 179°; C10-C13-S14-H31 -62°,7.35
4,C1-C2-O3-C4 -179°; C2-O3-C4-C5 178°; C7-N9-C10-C11 81°; N9-C10-C13-S14 -65°; C10-C13-S14-H31 -83°,7.94
5,C1-C2-O3-C4 71°; C2-O3-C4-C5 149°; C7-N9-C10-C11 81°; N9-C10-C13-S14 178°; C10-C13-S14-H31 -61°,11.53